**Conformers of C[Si](C)(CNN)c1cc2ccccc2nn1, computed (gas phase, atoms numbered as in the SMILES, hydrogens last, from a machine-learned potential, ±0.4 kJ/mol)**

| conformer | shape | ΔE (kJ/mol) |
| --- | --- | --- |
| 1 | C1-Si2-C4-N5 -56°; Si2-C4-N5-N6 174°; C4-N5-N6-H26 -31°; C1-Si2-C7-C8 103° | 0.0 |
| 2 | C1-Si2-C4-N5 64°; Si2-C4-N5-N6 176°; C4-N5-N6-H26 84°; C1-Si2-C7-C8 0° | 0.6 |
| 3 | C1-Si2-C4-N5 180°; Si2-C4-N5-N6 179°; C4-N5-N6-H26 33°; C1-Si2-C7-C8 48° | 1.2 |
| 4 | C1-Si2-C4-N5 179°; Si2-C4-N5-N6 177°; C4-N5-N6-H26 -160°; C1-Si2-C7-C8 52°; hydrogen bond N5-H···N16 2.28 Å | 2.2 |
| 5 | C1-Si2-C4-N5 -55°; Si2-C4-N5-N6 179°; C4-N5-N6-H26 163°; C1-Si2-C7-C8 111° | 4.2 |